# Enthalpies of isomers, calculated (isolated molecules, 298.15 K)

## C8H17NO (±0.8 kJ/mol)

| isomer | enthalpy above the lowest of these (kJ/mol) |
| --- | --- |
| NC[C@H]1CCCC[C@@H]1CO | 0.0 |
| NC[C@H]1CCCC[C@H]1CO | 7.7 |

## C6H11NOS2 (±0.8 kJ/mol)

| isomer | enthalpy above the lowest of these (kJ/mol) |
| --- | --- |
| CC(=O)N[C@H]1SCC[C@@H]1S | 0.0 |
| CC(=O)N[C@H]1SCC[C@H]1S | 1.7 |

## C17H26NO3P (±4 kJ/mol)

| isomer | enthalpy above the lowest of these (kJ/mol) |
| --- | --- |
| CC(=O)c1cc(O[C@H](C)P(C)C)ccc1O[C@H]1CCCCN1 | 18.4 |
| Cc1ccc(O)c([C@H](C)P(C)C)c1C(=O)[C@@H]1NCCCCO1 | 0.0 |

## C9H11N5O4S (±1.2 kJ/mol)

| isomer | enthalpy above the lowest of these (kJ/mol) |
| --- | --- |
| O=[N+]([O-])[C@]1([C@H](O)c2ccnnn2)O[C@@H]2SCNC[C@H]21 | 51.2 |
| O=[N+]([O-])[C@]1([C@H](O)c2ccnnn2)O[C@H]2SCNC[C@H]21 | 0.0 |
| O=[N+]([O-])[C@]1([C@H](O)c2ccnnn2)O[C@H]2SCNC[C@@H]21 | 47.9 |
| O=[N+]([O-])[C@]1([C@H](O)c2ccnnn2)O[C@@H]2SCNC[C@@H]21 | 3.1 |

## C6H7BrN2 (±1.7 kJ/mol)

| isomer | enthalpy above the lowest of these (kJ/mol) |
| --- | --- |
| CNc1ccnc(Br)c1 | 0.0 |
| N#CCCC[C@H](Br)C#N | 37.4 |
| NCc1cncc(Br)c1 | 13.7 |
| Brc1nc(C2CC2)c[nH]1 | 85.2 |
| Brc1c[nH]c(C2CC2)n1 | 68.3 |

## C5H10ClNO (±0.8 kJ/mol)

| isomer | enthalpy above the lowest of these (kJ/mol) |
| --- | --- |
| NC[C@H]1CO[C@@H](Cl)C1 | 0.9 |
| NC[C@H]1CO[C@H](Cl)C1 | 0.0 |

## C6H10O4Si (±0.9 kJ/mol)

| isomer | enthalpy above the lowest of these (kJ/mol) |
| --- | --- |
| CC(=O)OC(=O)/C=C\[C@H](O)[SiH3] | 4.5 |
| CC(=O)OC(=O)/C=C/[C@H](O)[SiH3] | 0.0 |

## C5H5BrO (±1.4 kJ/mol)

| isomer | enthalpy above the lowest of these (kJ/mol) |
| --- | --- |
| C#CC[C@H](Br)C=O | 139.1 |
| C#CCO/C=C/Br | 233.0 |
| BrCc1ccco1 | 0.0 |
| C#CCC(=O)CBr | 124.4 |
| O=CCC#CCBr | 140.0 |
| C=C/C=C/C(=O)Br | 19.4 |